Computed conformers (isolated molecules, atoms numbered as in the SMILES, hydrogens last, from a machine-learned potential, ±0.1 kcal/mol)

C[S@](=O)[C@@H](F)COc1ccccc1

{"conformer": "1", "shape": "C1-S2-C4-F5 -64°; S2-C4-C6-O7 154°; C4-C6-O7-C8 -77°; C6-O7-C8-C9 -4°", "delta_e_kcal_per_mol": 0.00}
{"conformer": "2", "shape": "C1-S2-C4-F5 44°; S2-C4-C6-O7 66°; C4-C6-O7-C8 -177°; C6-O7-C8-C9 -180°", "delta_e_kcal_per_mol": 0.12}
{"conformer": "3", "shape": "C1-S2-C4-F5 42°; S2-C4-C6-O7 167°; C4-C6-O7-C8 179°; C6-O7-C8-C9 -1°", "delta_e_kcal_per_mol": 0.36}
{"conformer": "4", "shape": "C1-S2-C4-F5 -62°; S2-C4-C6-O7 162°; C4-C6-O7-C8 179°; C6-O7-C8-C9 4°", "delta_e_kcal_per_mol": 0.76}
{"conformer": "5", "shape": "C1-S2-C4-F5 -61°; S2-C4-C6-O7 -74°; C4-C6-O7-C8 -178°; C6-O7-C8-C9 175°", "delta_e_kcal_per_mol": 0.91}

O=C(O)Cc1ccnc(-c2ccc(F)cc2)n1

{"conformer": "1", "shape": "O1-C2-O3-H18 175°; O1-C2-C4-C5 -143°; C2-C4-C5-C6 130°; N8-C9-C10-C11 -9°; hydrogen bond O3-H···N17 1.82 Å", "delta_e_kcal_per_mol": 0.00}
{"conformer": "2", "shape": "O1-C2-O3-H18 0°; O1-C2-C4-C5 -15°; C2-C4-C5-C6 59°; N8-C9-C10-C11 179°", "delta_e_kcal_per_mol": 0.63}
{"conformer": "3", "shape": "O1-C2-O3-H18 1°; O1-C2-C4-C5 22°; C2-C4-C5-C6 -81°; N8-C9-C10-C11 0°", "delta_e_kcal_per_mol": 0.74}
{"conformer": "4", "shape": "O1-C2-O3-H18 0°; O1-C2-C4-C5 61°; C2-C4-C5-C6 -53°; N8-C9-C10-C11 177°", "delta_e_kcal_per_mol": 0.90}